Bond dissociation enthalpies, computed (gas phase, 298.15 K, ±0.5 kcal/mol)

**CC(C)COC(=O)NCCc1ccccc1**

bond: radicals formed; bond dissociation enthalpy (kcal/mol)
C-C: methyl radical, [CH3] + C[CH]COC(=O)NCCc1ccccc1; 89.7
C-C: isopropyl radical, C[CH]C + [CH2]OC(=O)NCCc1ccccc1; 88.2
C-O: [CH2]C(C)C + [O]C(=O)NCCc1ccccc1; 90.1
C-O: CC(C)C[O] + O=[C]NCCc1ccccc1; 99.6
C-N: CC(C)CO[C]=O + [NH]CCc1ccccc1; 102.6
C-N: CC(C)COC([NH])=O + [CH2]Cc1ccccc1; 97.9
C-C: [CH2]NC(=O)OCC(C)C + benzyl radical, [CH2]c1ccccc1; 72.8
C-C: [CH2]CNC(=O)OCC(C)C + phenyl radical, [c]1ccccc1; 104.7
C-H: [CH2]C(C)COC(=O)NCCc1ccccc1 + hydrogen atom, [H]; 102.5
C-H: C[C](C)COC(=O)NCCc1ccccc1 + hydrogen atom, [H]; 97.3
C-H: CC(C)[CH]OC(=O)NCCc1ccccc1 + hydrogen atom, [H]; 98.5
N-H: CC(C)COC(=O)[N]CCc1ccccc1 + hydrogen atom, [H]; 108.9
C-H: CC(C)COC(=O)N[CH]Cc1ccccc1 + hydrogen atom, [H]; 94.0
C-H: CC(C)COC(=O)NC[CH]c1ccccc1 + hydrogen atom, [H]; 90.7
C-H: CC(C)COC(=O)NCCc1[c]cccc1 + hydrogen atom, [H]; 112.4
C-H: CC(C)COC(=O)NCCc1c[c]ccc1 + hydrogen atom, [H]; 112.5
C-H: CC(C)COC(=O)NCCc1cc[c]cc1 + hydrogen atom, [H]; 112.9

**CC(C)COC(=O)NCF**

C-C: methyl radical, [CH3] + C[CH]COC(=O)NCF; 88.9
C-C: isopropyl radical, C[CH]C + [CH2]OC(=O)NCF; 88.5
C-O: [CH2]C(C)C + [O]C(=O)NCF; 91.3
C-O: CC(C)C[O] + O=[C]NCF; 100.6
C-N: CC(C)CO[C]=O + [NH]CF; 100.9
C-N: CC(C)COC([NH])=O + [CH2]F; 101.5
C-F: [CH2]NC(=O)OCC(C)C + fluorine atom, [F]; 110.1
C-H: [CH2]C(C)COC(=O)NCF + hydrogen atom, [H]; 102.6
C-H: C[C](C)COC(=O)NCF + hydrogen atom, [H]; 96.7
C-H: CC(C)[CH]OC(=O)NCF + hydrogen atom, [H]; 99.6
N-H: CC(C)COC(=O)[N]CF + hydrogen atom, [H]; 111.1
C-H: CC(C)COC(=O)N[CH]F + hydrogen atom, [H]; 99.4

**CC(C)COC(=O)NCS**

C-C: methyl radical, [CH3] + C[CH]COC(=O)NCS; 89.3
C-C: isopropyl radical, C[CH]C + [CH2]OC(=O)NCS; 88.7
C-O: [CH2]C(C)C + [O]C(=O)NCS; 91.6
C-O: CC(C)C[O] + O=[C]NCS; 100.7
C-N: CC(C)CO[C]=O + [NH]CS; 101.5
C-N: CC(C)COC([NH])=O + [CH2]S; 90.7
C-S: [CH2]NC(=O)OCC(C)C + sulfanyl radical, [SH]; 69.5
C-H: [CH2]C(C)COC(=O)NCS + hydrogen atom, [H]; 101.9
C-H: C[C](C)COC(=O)NCS + hydrogen atom, [H]; 97.1
C-H: CC(C)[CH]OC(=O)NCS + hydrogen atom, [H]; 98.7
N-H: CC(C)COC(=O)[N]CS + hydrogen atom, [H]; 108.0
C-H: CC(C)COC(=O)N[CH]S + hydrogen atom, [H]; 93.0
S-H: CC(C)COC(=O)NC[S] + hydrogen atom, [H]; 88.4